Calculated positions (Å), a relaxed molecule. Atoms in no particular order

| atom | x (Å) | y (Å) | z (Å) |
| --- | --- | --- | --- |
| H1 | 1.642 | -0.004 | -1.248 |
| C2 | 1.371 | 3.411 | -1.070 |
| H3 | -0.376 | 2.684 | 0.190 |
| H4 | -1.739 | -3.830 | 1.415 |
| H5 | -2.391 | 0.127 | -0.111 |
| C6 | 1.154 | 0.915 | -0.915 |
| C7 | -1.727 | -0.655 | 0.229 |
| C8 | 0.016 | -2.629 | 1.120 |
| S9 | 0.052 | 3.938 | -0.088 |
| H10 | 1.578 | -1.197 | 0.756 |
| N11 | 0.099 | 0.854 | -0.181 |
| H12 | 1.938 | 4.234 | -1.487 |
| H13 | 0.695 | -3.387 | 1.485 |
| C14 | -1.351 | -2.877 | 1.086 |
| C15 | 1.759 | 2.150 | -1.364 |
| C16 | -2.220 | -1.886 | 0.640 |
| C17 | -0.353 | -0.414 | 0.235 |
| H18 | 2.621 | 2.040 | -2.008 |
| C19 | 0.518 | -1.403 | 0.698 |
| H20 | -3.285 | -2.070 | 0.617 |

Bonds of each atom but hydrogen, with their lengths:
C2: S9 1.727, H12 1.083, C15 1.352
C6: H1 1.093, N11 1.287, C15 1.447
C7: H5 1.081, C16 1.388, C17 1.395
C8: H13 1.081, C14 1.390, C19 1.390
S9: C2 1.727, H3 1.354
N11: C6 1.287, C17 1.409
C14: H4 1.080, C8 1.390, C16 1.391
C15: C2 1.352, C6 1.447, H18 1.082
C16: C7 1.388, C14 1.391, H20 1.081
C17: C7 1.395, N11 1.409, C19 1.397
C19: C8 1.390, H10 1.081, C17 1.397

Double bonds: C2=C15, C6=N11
Aromatic bonds: C7:C16, C7:C17, C8:C14, C8:C19, C14:C16, C17:C19

SMILES: S/C=C\C=N\c1ccccc1

Atoms in the order of the SMILES: S9, C2, C15, C6, N11, C17, C7, C16, C14, C8, C19